Conformers, calculated (isolated molecules, atoms numbered as in the SMILES, hydrogens last, from a machine-learned potential, ±0.1 kcal/mol)

**COC(=O)C[C@@H](C)c1nc2ccc(O)c([P@@](CS)CCl)c2[nH]1**

conformer: shape, ΔE (kcal/mol)
1: C1-O2-C3-O4 0°; O2-C3-C5-C6 171°; C3-C5-C6-C7 176°; C5-C6-C8-N9 -62°; C12-C13-O14-H34 -174°, 0.00
2: C1-O2-C3-O4 0°; O2-C3-C5-C6 122°; C3-C5-C6-C7 -45°; C5-C6-C8-N9 138°; C12-C13-O14-H34 172°; hydrogen bond N22-H···O4 1.90 Å, 1.26
3: C1-O2-C3-O4 1°; O2-C3-C5-C6 163°; C3-C5-C6-C7 174°; C5-C6-C8-N9 -29°; C12-C13-O14-H34 177°, 1.36
4: C1-O2-C3-O4 0°; O2-C3-C5-C6 172°; C3-C5-C6-C7 175°; C5-C6-C8-N9 -64°; C12-C13-O14-H34 -171°, 1.50
5: C1-O2-C3-O4 1°; O2-C3-C5-C6 154°; C3-C5-C6-C7 172°; C5-C6-C8-N9 -103°; C12-C13-O14-H34 1°; hydrogen bond N22-H···O4 2.14 Å, 1.78

**CC/C=C\C(=O)CCN**

1: C1-C2-C3-C4 93°; C3-C4-C5-O6 -17°; C4-C5-C7-C8 179°; C5-C7-C8-N9 -67°; C7-C8-N9-H21 -171°, 0.00
2: C1-C2-C3-C4 93°; C3-C4-C5-O6 -17°; C4-C5-C7-C8 176°; C5-C7-C8-N9 -65°; C7-C8-N9-H21 60°, 0.76
3: C1-C2-C3-C4 131°; C3-C4-C5-O6 10°; C4-C5-C7-C8 -179°; C5-C7-C8-N9 66°; C7-C8-N9-H21 58°, 1.10
4: C1-C2-C3-C4 -93°; C3-C4-C5-O6 16°; C4-C5-C7-C8 -179°; C5-C7-C8-N9 -177°; C7-C8-N9-H21 176°, 1.67
5: C1-C2-C3-C4 105°; C3-C4-C5-O6 179°; C4-C5-C7-C8 -176°; C5-C7-C8-N9 -70°; C7-C8-N9-H21 -170°, 2.08

**O/N=C/[C@@H]1C[C@@H]2CCC[C@@H]2CN1**

1: H13-O1-N2-C3 180°; N2-C3-C4-C5 -121°; C3 on C4 equatorial; C7 on C6 equatorial; C9 on C10 axial, 0.00
2: H13-O1-N2-C3 -179°; N2-C3-C4-C5 -10°; C3 on C4 equatorial; C7 on C6 equatorial; C9 on C10 axial, 1.77
3: H13-O1-N2-C3 179°; N2-C3-C4-C5 -118°, 3.38
4: H13-O1-N2-C3 -180°; N2-C3-C4-C5 124°, 3.64
5: H13-O1-N2-C3 180°; N2-C3-C4-C5 -119°, 3.93

**O/N=C/[C@@H]1C[C@H]2CCC[C@@H]2CN1**

1: H13-O1-N2-C3 -179°; N2-C3-C4-C5 -11°; C3 on C4 axial; C7 on C6 equatorial; C9 on C10 equatorial, 0.00
2: H13-O1-N2-C3 178°; N2-C3-C4-C5 -102°; C3 on C4 axial; C7 on C6 equatorial; C9 on C10 equatorial, 1.72
3: H13-O1-N2-C3 -179°; N2-C3-C4-C5 123°; C3 on C4 axial; C7 on C6 equatorial; C9 on C10 equatorial, 2.29
4: H13-O1-N2-C3 -180°; N2-C3-C4-C5 -118°, 4.52

**NC[C@@H]1CCC(=O)[C@@H]([N+](=O)[O-])C1**

1: H13-N1-C2-C3 66°; N1-C2-C3-C4 -178°; C6-C8-N9-O10 161°, 0.00
2: H13-N1-C2-C3 -71°; N1-C2-C3-C4 -63°; C6-C8-N9-O10 -21°, 0.06
3: H13-N1-C2-C3 -160°; N1-C2-C3-C4 64°; C6-C8-N9-O10 -18°, 0.53
4: H13-N1-C2-C3 68°; N1-C2-C3-C4 -179°; C6-C8-N9-O10 -91°, 1.14
5: H13-N1-C2-C3 -68°; N1-C2-C3-C4 -60°; C6-C8-N9-O10 87°, 1.19

**NC[C@@H]1CCC(=O)[C@H]([N+](=O)[O-])C1**

1: H13-N1-C2-C3 -167°; N1-C2-C3-C4 -173°; C6-C8-N9-O10 92°, 0.00
2: H13-N1-C2-C3 -74°; N1-C2-C3-C4 -63°; C6-C8-N9-O10 91°, 0.01
3: H13-N1-C2-C3 -162°; N1-C2-C3-C4 63°; C6-C8-N9-O10 89°, 0.43
4: H13-N1-C2-C3 -63°; N1-C2-C3-C4 -174°; C6-C8-N9-O10 90°, 0.71
5: H13-N1-C2-C3 63°; N1-C2-C3-C4 -62°; C6-C8-N9-O10 91°, 0.76